Bond dissociation enthalpies of CSCC1CC1S, computed (isolated molecules, 298.15 K, ±1.8 kJ/mol)

bond: radicals formed, bond dissociation enthalpy (kJ/mol)
C-S: [CH3] + [S]CC1CC1S, 308
C-S: C[S] + [CH2]C1CC1S, 294
C-C: [CH2]SC + SC1[CH]C1, 381
C-S: CSCC1[CH]C1 + [SH], 351
C-H: [CH2]SCC1CC1S + [H], 393
C-H: CS[CH]C1CC1S + [H], 383
C-H: CSC[C]1CC1S + [H], 441
C-H: CSCC1[CH]C1S + [H], 455
C-H: CSCC1C[C]1S + [H], 420
S-H: CSCC1CC1[S] + [H], 348